Proton affinities, calculated (gas phase, 298.15 K, ±1.9 kJ/mol)

N#CC1OCOO1:

ion formed,atom,proton affinity (kJ/mol)
[NH+]#CC1OCOO1,N,756.9
N#CC1OOC[OH+]1,O,676.4
N#CC1OC[OH+]O1,O,663.3

COc1cnc(N)nn1:

ion formed,atom,proton affinity (kJ/mol)
COc1cnc(N)[nH+]n1,N,931.3
COc1cnc(N)n[nH+]1,N,907.1
COc1c[nH+]c(N)nn1,N,866.7
COc1cnc([NH3+])nn1,N,847.9
C[OH+]c1cnc(N)nn1,O,752.0

COC1CCCCCS1:

ion formed,atom,proton affinity (kJ/mol)
COC1CCCCC[SH+]1,S,864.3
C[OH+]C1CCCCCS1,O,827.4

CC(=O)NCSCF:

ion formed,atom,proton affinity (kJ/mol)
CC(=[OH+])NCSCF,O,890.5
CC(=O)NC[SH+]CF,S,812.9

CC#CC=COC:

ion formed,atom,proton affinity (kJ/mol)
CC#CC=C[OH+]C,O,796.0

[SiH3]C=CP:

ion formed,atom,proton affinity (kJ/mol)
[SiH3]C=C[PH3+],P,852.5

NCCN(C=O)CC=O:

ion formed,atom,proton affinity (kJ/mol)
[NH3+]CCN(C=O)CC=O,N,964.9